## Deprotonation enthalpies of N#Cc1cccc(NC(=O)CC(=O)O)c1, calculated (gas phase, 298.15 K, ±0.6 kcal/mol)

| ion formed | atom | deprotonation enthalpy (kcal/mol) |
| --- | --- | --- |
| N#Cc1cccc(NC(=O)CC(=O)[O-])c1 | O | 319.3 |
| N#Cc1cccc(NC(=O)[CH-]C(=O)O)c1 | C | 326.9 |
| N#Cc1cccc([N-]C(=O)CC(=O)O)c1 | N | 331.3 |